Bond lengths and angles, computed (isolated molecules, atoms numbered as in the SMILES, hydrogens last)

**CC(=O)Nc1cccc(/C(S)=N/O/C=N\OC(=O)O)c1**

{"bond": "C1-C2", "length_angstrom": 1.509}
{"bond": "C2=O3", "length_angstrom": 1.214}
{"bond": "C2-N4", "length_angstrom": 1.373}
{"bond": "N4-C5", "length_angstrom": 1.404}
{"bond": "C5:C6", "length_angstrom": 1.396}
{"bond": "C6:C7", "length_angstrom": 1.387}
{"bond": "C7:C8", "length_angstrom": 1.389}
{"bond": "C8:C9", "length_angstrom": 1.394}
{"bond": "C9-C10", "length_angstrom": 1.480}
{"bond": "C10-S11", "length_angstrom": 1.749}
{"bond": "C10=N12", "length_angstrom": 1.285}
{"bond": "N12-O13", "length_angstrom": 1.425}
{"bond": "O13-C14", "length_angstrom": 1.336}
{"bond": "C14=N15", "length_angstrom": 1.272}
{"bond": "N15-O16", "length_angstrom": 1.409}
{"bond": "O16-C17", "length_angstrom": 1.380}
{"bond": "C17=O18", "length_angstrom": 1.187}
{"bond": "C17-O19", "length_angstrom": 1.324}
{"bond": "C9:C20", "length_angstrom": 1.394}
{"bond": "C20:C5", "length_angstrom": 1.393}

{"angle": "C1-C2-O3", "value_degrees": 122.1}
{"angle": "C1-C2-N4", "value_degrees": 114.4}
{"angle": "O3-C2-N4", "value_degrees": 123.5}
{"angle": "C2-N4-C5", "value_degrees": 127.5}
{"angle": "N4-C5-C6", "value_degrees": 117.8}
{"angle": "N4-C5-C20", "value_degrees": 122.4}
{"angle": "C6-C5-C20", "value_degrees": 119.8}
{"angle": "C5-C6-C7", "value_degrees": 120.3}
{"angle": "C6-C7-C8", "value_degrees": 120.5}
{"angle": "C7-C8-C9", "value_degrees": 119.2}
{"angle": "C8-C9-C10", "value_degrees": 119.2}
{"angle": "C8-C9-C20", "value_degrees": 120.8}
{"angle": "C10-C9-C20", "value_degrees": 119.9}
{"angle": "C9-C10-S11", "value_degrees": 122.0}

**CC(=O)Nc1cccc(/C(S)=N\O/C=N/OC(=O)O)c1**

{"bond": "C1-C2", "length_angstrom": 1.509}
{"bond": "C2=O3", "length_angstrom": 1.214}
{"bond": "C2-N4", "length_angstrom": 1.374}
{"bond": "N4-C5", "length_angstrom": 1.402}
{"bond": "C5:C6", "length_angstrom": 1.399}
{"bond": "C6:C7", "length_angstrom": 1.384}
{"bond": "C7:C8", "length_angstrom": 1.390}
{"bond": "C8:C9", "length_angstrom": 1.393}
{"bond": "C9-C10", "length_angstrom": 1.480}
{"bond": "C10-S11", "length_angstrom": 1.754}
{"bond": "C10=N12", "length_angstrom": 1.283}
{"bond": "N12-O13", "length_angstrom": 1.424}
{"bond": "O13-C14", "length_angstrom": 1.340}
{"bond": "C14=N15", "length_angstrom": 1.270}
{"bond": "N15-O16", "length_angstrom": 1.415}
{"bond": "O16-C17", "length_angstrom": 1.378}
{"bond": "C17=O18", "length_angstrom": 1.188}
{"bond": "C17-O19", "length_angstrom": 1.324}
{"bond": "C9:C20", "length_angstrom": 1.396}
{"bond": "C20:C5", "length_angstrom": 1.393}

{"angle": "C1-C2-O3", "value_degrees": 122.1}
{"angle": "C1-C2-N4", "value_degrees": 114.2}
{"angle": "O3-C2-N4", "value_degrees": 123.7}
{"angle": "C2-N4-C5", "value_degrees": 128.4}
{"angle": "N4-C5-C6", "value_degrees": 117.2}
{"angle": "N4-C5-C20", "value_degrees": 123.1}
{"angle": "C6-C5-C20", "value_degrees": 119.7}
{"angle": "C5-C6-C7", "value_degrees": 120.6}
{"angle": "C6-C7-C8", "value_degrees": 120.3}
{"angle": "C7-C8-C9", "value_degrees": 119.1}
{"angle": "C8-C9-C10", "value_degrees": 119.3}
{"angle": "C8-C9-C20", "value_degrees": 121.3}
{"angle": "C10-C9-C20", "value_degrees": 119.4}
{"angle": "C9-C10-S11", "value_degrees": 115.2}

**CC(=O)Nc1cccc(/C(S)=N\O/C=N\OC(=O)O)c1**

{"bond": "C1-C2", "length_angstrom": 1.508}
{"bond": "C2=O3", "length_angstrom": 1.216}
{"bond": "C2-N4", "length_angstrom": 1.373}
{"bond": "N4-C5", "length_angstrom": 1.402}
{"bond": "C5:C6", "length_angstrom": 1.399}
{"bond": "C6:C7", "length_angstrom": 1.389}
{"bond": "C7:C8", "length_angstrom": 1.388}
{"bond": "C8:C9", "length_angstrom": 1.397}
{"bond": "C9-C10", "length_angstrom": 1.481}
{"bond": "C10-S11", "length_angstrom": 1.756}
{"bond": "C10=N12", "length_angstrom": 1.289}
{"bond": "N12-O13", "length_angstrom": 1.433}
{"bond": "O13-C14", "length_angstrom": 1.326}
{"bond": "C14=N15", "length_angstrom": 1.278}
{"bond": "N15-O16", "length_angstrom": 1.423}
{"bond": "O16-C17", "length_angstrom": 1.364}
{"bond": "C17=O18", "length_angstrom": 1.195}
{"bond": "C17-O19", "length_angstrom": 1.317}
{"bond": "C9:C20", "length_angstrom": 1.396}
{"bond": "C20:C5", "length_angstrom": 1.393}

{"angle": "C1-C2-O3", "value_degrees": 122.7}
{"angle": "C1-C2-N4", "value_degrees": 113.8}
{"angle": "O3-C2-N4", "value_degrees": 123.5}
{"angle": "C2-N4-C5", "value_degrees": 127.1}
{"angle": "N4-C5-C6", "value_degrees": 123.5}
{"angle": "N4-C5-C20", "value_degrees": 116.9}
{"angle": "C6-C5-C20", "value_degrees": 119.6}
{"angle": "C5-C6-C7", "value_degrees": 119.2}
{"angle": "C6-C7-C8", "value_degrees": 121.5}
{"angle": "C7-C8-C9", "value_degrees": 119.4}
{"angle": "C8-C9-C10", "value_degrees": 119.1}
{"angle": "C8-C9-C20", "value_degrees": 119.4}
{"angle": "C10-C9-C20", "value_degrees": 121.6}
{"angle": "C9-C10-S11", "value_degrees": 115.6}